Conformers (computed, gas phase, atoms numbered as in the SMILES, hydrogens last, from a machine-learned potential, ±0.004 eV)

C=CN1CC[C@H]([C@H](C#N)CC)[C@@H]([C@H](C)COCC)C1:

conformer	shape	energy above the lowest (eV)
1	C1-C2-N3-C4 -142°; C5-C6-C7-C8 61°; C6-C7-C10-C11 -175°; C6-C12-C13-C14 180°; C12-C13-C15-O16 67°	0.000
2	C1-C2-N3-C4 8°; C5-C6-C7-C8 62°; C6-C7-C10-C11 -173°; C6-C12-C13-C14 -173°; C12-C13-C15-O16 -67°	0.022
3	C1-C2-N3-C4 8°; C5-C6-C7-C8 63°; C6-C7-C10-C11 -172°; C6-C12-C13-C14 40°; C12-C13-C15-O16 -46°	0.042
4	C1-C2-N3-C4 9°; C5-C6-C7-C8 175°; C6-C7-C10-C11 179°; C6-C12-C13-C14 48°; C12-C13-C15-O16 -63°	0.058
5	C1-C2-N3-C4 -9°; C5-C6-C7-C8 72°; C6-C7-C10-C11 -171°; C6-C12-C13-C14 -160°; C12-C13-C15-O16 -168°	0.171

C=CN1CC[C@H]([C@H](C#N)CC)[C@@H]([C@@H](C)COCC)C1:

conformer	shape	energy above the lowest (eV)
1	C1-C2-N3-C4 -144°; C5-C6-C7-C8 -86°; C6-C7-C10-C11 -65°; C6-C12-C13-C14 65°; C12-C13-C15-O16 -78°	0.000
2	C1-C2-N3-C4 7°; C5-C6-C7-C8 67°; C6-C7-C10-C11 -80°; C6-C12-C13-C14 56°; C12-C13-C15-O16 51°	0.003
3	C1-C2-N3-C4 10°; C5-C6-C7-C8 178°; C6-C7-C10-C11 178°; C6-C12-C13-C14 60°; C12-C13-C15-O16 170°	0.010
4	C1-C2-N3-C4 -11°; C5-C6-C7-C8 69°; C6-C7-C10-C11 -172°; C6-C12-C13-C14 83°; C12-C13-C15-O16 63°	0.029
5	C1-C2-N3-C4 10°; C5-C6-C7-C8 179°; C6-C7-C10-C11 179°; C6-C12-C13-C14 -69°; C12-C13-C15-O16 -71°	0.047